A distorted molecule: calculated positions (nm) and forces (kJ/mol/nm, ±9); atoms in the order of the SMILES, hydrogens last

**CC(=O)C/C=[O+]\[O-]**

Energy above the relaxed shape: 57.9 kJ/mol

C1: at (0.0224, -0.0784, -0.1597); force (-30, 2028, -1808)
C2: at (-0.0498, -0.0544, -0.0304); force (112, -1440, -2639)
O3: at (-0.1673, -0.0731, -0.0215); force (-1610, 84, 507)
C4: at (0.0305, -0.0243, 0.0865); force (3216, 1334, 955)
C5: at (-0.0313, 0.0857, 0.1603); force (407, -1592, 2409)
O6: at (-0.0439, 0.1964, 0.1065); force (-937, 1360, 1085)
O7: at (-0.0121, 0.2002, -0.0192); force (632, 423, -2385)
H8: at (0.0697, 0.0206, -0.1876); force (-10, -1093, 452)
H9: at (-0.0388, -0.1000, -0.2496); force (-305, -6, 1010)
H10: at (0.0955, -0.1557, -0.1572); force (794, -423, 452)
H11: at (0.0421, -0.1118, 0.1510); force (-20, 111, -175)
H12: at (0.1391, 0.0170, 0.0529); force (-2235, -915, 689)
H13: at (-0.0557, 0.0828, 0.2672); force (-14, 129, -550)